Bonds broken and formed, computed (gas phase, 298.15 K, bond dissociation enthalpies in kJ/mol, from a machine-learned potential, ±2 kJ/mol)

N#CC(N)(C=O)CCF + ClCl (chlorine) → N#CC(N)(Cl)CCF + O=CCl: ΔH -116.5 kJ/mol
  broken: C-C in N#CC(N)(C=O)CCF 264.5, Cl-Cl in ClCl (chlorine) 242.0
  formed: C-Cl in N#CC(N)(Cl)CCF 275.9, C-Cl in O=CCl 347.1

N#CC(N)(CF)CF + [H][H] (hydrogen) → NC(CF)CF + C#N (hydrogen cyanide): ΔH -24.7 kJ/mol
  broken: C-C in N#CC(N)(CF)CF 445.3, H-H in [H][H] (hydrogen) 435.4
  formed: C-H in NC(CF)CF 377.1, C-H in C#N (hydrogen cyanide) 528.3

N#CC(N)(N)CB(O)O + Cl (hydrogen chloride) → NCl + N#CC(N)CB(O)O: ΔH 144.7 kJ/mol
  broken: N-C in N#CC(N)(N)CB(O)O 311.2, Cl-H in Cl (hydrogen chloride) 431.1
  formed: N-Cl in NCl 256.4, C-H in N#CC(N)CB(O)O 341.2

N#CC(N)CC=O + ClCl (chlorine) → O=CCl + N#CC(N)CCl: ΔH -105.8 kJ/mol
  broken: C-C in N#CC(N)CC=O 353.5, Cl-Cl in ClCl (chlorine) 242.0
  formed: C-Cl in O=CCl 347.1, C-Cl in N#CC(N)CCl 354.2

C#CC(C)(O)C#N + O (water) → CO (methanol) + C#CC(O)C#N: ΔH 83.8 kJ/mol
  broken: C-C in C#CC(C)(O)C#N 295.4, O-H in O (water) 496.4
  formed: C-O in CO (methanol) 384.1, C-H in C#CC(O)C#N 323.9